# Enthalpies of homolysis of C1CC2CNC2CS1, computed (isolated molecules, 298.15 K, ±0.5 kcal/mol)

bond,radicals formed,enthalpy of homolysis (kcal/mol)
C-H,[CH]1CC2CNC2CS1 + hydrogen atom ([H]),90.7
C-H,C1CC2CN[C]2CS1 + hydrogen atom ([H]),90.8
C-H,[CH]1SCCC2CNC12 + hydrogen atom ([H]),90.8
C-H,[CH]1NC2CSCCC12 + hydrogen atom ([H]),93.7
N-H,C1CC2C[N]C2CS1 + hydrogen atom ([H]),94.5
C-H,C1C[C]2CNC2CS1 + hydrogen atom ([H]),97.4
C-H,[CH]1CSCC2NCC12 + hydrogen atom ([H]),97.6